## Reaction thermochemistry (calculated, isolated molecules, 298.15 K, ±2 kJ/mol)

| reaction | ΔH (kJ/mol) | ΔG (kJ/mol) |
| --- | --- | --- |
| COCC(=N)OCN + C (methane) -> CCOC + N=COCN | 36.4 | 27.0 |
| COCC(=N)OCN + ClCl (chlorine) -> N=C(COCCl)OCN + Cl (hydrogen chloride) | -131.8 | -128.2 |
| COCC(=N)OCN + C (methane) -> CC(=N)OCN + COC (dimethyl ether) | 18.7 | 12.1 |
| COCC(=N)OCN + [H][H] (hydrogen) -> COCC(N)OCN | -38.0 | -3.3 |
| COCC(=N)OCN + ClCl (chlorine) -> COC(Cl)C(=N)OCN + Cl (hydrogen chloride) | -127.8 | -124.5 |
| COCOC(C)=N + ClCl (chlorine) -> COCOC(=N)CCl + Cl (hydrogen chloride) | -108.4 | -105.1 |
| COCOC(C)=N + ClCl (chlorine) -> CC(=N)OCOCCl + Cl (hydrogen chloride) | -131.2 | -127.1 |
| COCOC(C)=N + C (methane) -> CC (ethane) + COCOC=N | 42.3 | 41.2 |
| COCOC(C)=N + [H][H] (hydrogen) -> COCOC(C)N | -63.2 | -24.4 |
| CSCOC(C)=N + OO (hydrogen peroxide) -> CC(=N)OCS(C)=O + O (water) | -209.1 | -201.5 |
| CSCOC(C)=N + [H][H] (hydrogen) -> CSCOC(C)N | -54.7 | -14.5 |
| CSCOC(C)=N + ClCl (chlorine) -> CC(=N)OCSCCl + Cl (hydrogen chloride) | -114.2 | -110.0 |
| CSCOC(C)=N + ClCl (chlorine) -> CSC(Cl)OC(C)=N + Cl (hydrogen chloride) | -116.8 | -114.0 |
| CSCOC(C)=N + C (methane) -> CC (ethane) + CSCOC=N | 36.8 | 34.7 |
| N#CCOC(=N)CBr + N (ammonia) -> N#CCOC(=N)CN + Br (hydrogen bromide) | 6.2 | 8.3 |
| N#CCOC(=N)CBr + C (methane) -> CC#N (acetonitrile) + COC(=N)CBr | -9.3 | -14.6 |
| N#CCOC(=N)CBr + C (methane) -> C#N (hydrogen cyanide) + CCOC(=N)CBr | 11.9 | 10.2 |
| N#CCOC(=N)CBr + O (water) -> N=C(CBr)OCC(N)=O | -90.4 | -40.5 |
| N#CCOC(=N)CBr + [H][H] (hydrogen) -> N#CCOC(N)CBr | -69.6 | -32.4 |
| N#CCOC(=N)CBr + ClCl (chlorine) -> N#CC(Cl)OC(=N)CBr + Cl (hydrogen chloride) | -97.0 | -94.8 |
| N#CCOC(=N)CBr + ClCl (chlorine) -> N#CCOC(=N)C(Cl)Br + Cl (hydrogen chloride) | -95.6 | -91.9 |
| N#CCOC(=N)CBr + Cl (hydrogen chloride) -> N#CCOC(=N)CCl + Br (hydrogen bromide) | 8.0 | 7.8 |
| N=C(CC=O)OCO + C (methane) -> CCC=O (propanal) + N=COCO | 26.8 | 18.6 |
| N=C(CC=O)OCO + NO (hydroxylamine) -> N=C(CC=NO)OCO + O (water) | -54.5 | -48.6 |
| N=C(CC=O)OCO + [H][H] (hydrogen) -> N=C(CCO)OCO | -78.1 | -40.0 |
| N=C(CC=O)OCO + CO (methanol) -> COC(O)CC(=N)OCO | -47.6 | 7.1 |
| N=C(CC=O)OCO + CN (methylamine) -> CN=CCC(=N)OCO + O (water) | -23.0 | -17.7 |
| N=C(CC=O)OCO + ClCl (chlorine) -> N=C(CC=O)OC(O)Cl + Cl (hydrogen chloride) | -118.3 | -118.0 |
| N=C(CC=O)OCO + C (methane) -> CC(=N)OCO + CC=O (acetaldehyde) | 0.5 | -8.8 |
| N=C(CC=O)OCO -> N=C(CC=O)OC=O + [H][H] (hydrogen) | 62.2 | 21.7 |
| N=C(CCl)OCN + ClCl (chlorine) -> N=C(OCN)C(Cl)Cl + Cl (hydrogen chloride) | -97.6 | -94.8 |
| N=C(CCl)OCN + [H][H] (hydrogen) -> NCOC(N)CCl | -42.5 | -8.0 |
| N=C(CCl)OCN + C (methane) -> CC(=N)OCN + CCl (chloromethane) | 8.7 | 2.7 |
| N=C(CCl)OCN + ClCl (chlorine) -> N=C(CCl)OC(N)Cl + Cl (hydrogen chloride) | -120.6 | -119.4 |
| N=C(CCl)OCN + O (water) -> N=C(CO)OCN + Cl (hydrogen chloride) | 20.4 | 21.4 |
| N=C(CCl)OCN + C (methane) -> CCCl (chloroethane) + N=COCN | 31.0 | 21.4 |
| N=C(C[SiH3])OCO + [H][H] (hydrogen) -> NC(C[SiH3])OCO | -46.9 | -11.6 |
| N=C(C[SiH3])OCO + ClCl (chlorine) -> N=C(OCO)C([SiH3])Cl + Cl (hydrogen chloride) | -107.8 | -104.7 |
| N=C(C[SiH3])OCO + C (methane) -> CC(=N)OCO + C[SiH3] | 3.2 | -1.8 |
| N=C(C[SiH3])OCO + ClCl (chlorine) -> N=C(C[SiH3])OC(O)Cl + Cl (hydrogen chloride) | -129.8 | -126.0 |
| N=C(C[SiH3])OCO -> N=C(C[SiH3])OC=O + [H][H] (hydrogen) | 62.6 | 21.9 |
| N=C(C[SiH3])OCO + C (methane) -> CC[SiH3] + N=COCO | 43.0 | 35.4 |
| C#CCNC(=O)OCC + C (methane) -> C#CC (propyne) + CCOC(=O)NC | 2.8 | -4.6 |
| C#CCNC(=O)OCC + ClCl (chlorine) -> C#CCNC(=O)OC(C)Cl + Cl (hydrogen chloride) | -130.7 | -126.8 |
| C#CCNC(=O)OCC + O (water) -> C#CCNC(=O)O + CCO (ethanol) | 17.5 | 10.3 |
| C#CCNC(=O)OCC + O (water) -> C#CCN (aminomethylacetylene) + CCOC(=O)O | 27.0 | 22.2 |
| C#CCNC(=O)OCC + ClCl (chlorine) -> C#CC(Cl)NC(=O)OCC + Cl (hydrogen chloride) | -119.1 | -115.2 |
| C#CCNC(=O)OCC + C (methane) -> C#C (acetylene) + CCNC(=O)OCC | 15.2 | 15.2 |
| C#CCNC(=O)OCC + [H][H] (hydrogen) -> C=CCNC(=O)OCC | -178.0 | -140.2 |
| C#CCNC(=O)OCO + C (methane) -> C#C (acetylene) + CCNC(=O)OCO | 14.0 | 13.1 |
| C#CCNC(=O)OCO + ClCl (chlorine) -> C#CC(Cl)NC(=O)OCO + Cl (hydrogen chloride) | -116.3 | -113.8 |
| C#CCNC(=O)OCO -> C#CCNC(=O)OC=O + [H][H] (hydrogen) | 57.7 | 16.9 |
| C#CCNC(=O)OCO + C (methane) -> C#CC (propyne) + CNC(=O)OCO | 1.6 | -6.5 |
| C#CCNC(=O)OCO + O (water) -> C#CCNC(=O)O + OCO | 15.5 | 8.3 |
| C#CCNC(=O)OCO + ClCl (chlorine) -> C#CCNC(=O)OC(O)Cl + Cl (hydrogen chloride) | -120.3 | -115.7 |
| C#CCNC(=O)OCO + O (water) -> C#CCN (aminomethylacetylene) + O=C(O)OCO | 30.8 | 26.3 |
| C#CCNC(=O)OCO + [H][H] (hydrogen) -> C=CCNC(=O)OCO | -179.4 | -141.4 |
| C#CCNC(=O)OCS + O (water) -> C#CCNC(=O)O + OCS | 12.6 | 3.6 |
| C#CCNC(=O)OCS + ClCl (chlorine) -> C#CC(Cl)NC(=O)OCS + Cl (hydrogen chloride) | -116.8 | -113.9 |
| C#CCNC(=O)OCS + C (methane) -> C#C (acetylene) + CCNC(=O)OCS | 13.9 | 13.2 |
| C#CCNC(=O)OCS + ClCl (chlorine) -> C#CCNC(=O)OC(S)Cl + Cl (hydrogen chloride) | -106.2 | -105.9 |
| C#CCNC(=O)OCS + [H][H] (hydrogen) -> C=CCNC(=O)OCS | -178.7 | -141.0 |
| C#CCNC(=O)OCS + C (methane) -> C#CC (propyne) + CNC(=O)OCS | 1.7 | -6.9 |
| C#CCNC(=O)OCS + O (water) -> C#CCN (aminomethylacetylene) + O=C(O)OCS | 30.5 | 25.7 |
| C#CCOC(=O)NCF + [H][H] (hydrogen) -> C=CCOC(=O)NCF | -181.3 | -143.6 |
| C#CCOC(=O)NCF + C (methane) -> C#CC (propyne) + COC(=O)NCF | -0.1 | -5.5 |
| C#CCOC(=O)NCF + O (water) -> C#CCOC(=O)O + NCF | 19.5 | 15.4 |
| C#CCOC(=O)NCF + ClCl (chlorine) -> C#CC(Cl)OC(=O)NCF + Cl (hydrogen chloride) | -111.4 | -108.3 |
| C#CCOC(=O)NCF + ClCl (chlorine) -> C#CCOC(=O)NC(F)Cl + Cl (hydrogen chloride) | -119.0 | -117.0 |
| C#CCOC(=O)NCF + O (water) -> C#CCO (hydroxymethylacetylene) + O=C(O)NCF | 11.1 | 5.4 |
| C#CCOC(=O)NCF + C (methane) -> C#C (acetylene) + CCOC(=O)NCF | 8.6 | 9.1 |
| C#CCOC(=O)NCO + [H][H] (hydrogen) -> C=CCOC(=O)NCO | -181.1 | -143.7 |
| C#CCOC(=O)NCO + ClCl (chlorine) -> C#CCOC(=O)NC(O)Cl + Cl (hydrogen chloride) | -130.6 | -125.7 |
| C#CCOC(=O)NCO + ClCl (chlorine) -> C#CC(Cl)OC(=O)NCO + Cl (hydrogen chloride) | -112.3 | -109.6 |
| C#CCOC(=O)NCO + O (water) -> C#CCOC(=O)O + NCO | 37.3 | 31.4 |
| C#CCOC(=O)NCO + C (methane) -> C#C (acetylene) + CCOC(=O)NCO | 8.8 | 9.2 |
| C#CCOC(=O)NCO + O (water) -> C#CCO (hydroxymethylacetylene) + O=C(O)NCO | 10.4 | 4.5 |
| C#CCOC(=O)NCO -> C#CCOC(=O)NC=O + [H][H] (hydrogen) | 41.0 | 4.8 |
| C#CCOC(=O)NCO + C (methane) -> C#CC (propyne) + COC(=O)NCO | 0.1 | -5.4 |